**Calculated bond strengths (isolated molecules, 298.15 K, from a machine-learned potential, ±0.03 eV)**

CC(C)(C)c1cc(C(F)(F)F)cc(S)n1:

bond: radicals formed; bond dissociation enthalpy (eV)
C-C: [CH3] + C[C](C)c1cc(C(F)(F)F)cc(S)n1; 3.283
C-C: C[C](C)C + FC(F)(F)c1c[c]nc(S)c1; 4.251
C-C: CC(C)(C)c1c[c]cc(S)n1 + F[C](F)F; 4.702
C-F: CC(C)(C)c1cc([C](F)F)cc(S)n1 + [F]; 5.132
C-S: CC(C)(C)c1cc(C(F)(F)F)c[c]n1 + [SH]; 3.676
C-H: [CH2]C(C)(C)c1cc(C(F)(F)F)cc(S)n1 + [H]; 4.443
C-H: CC(C)(C)c1[c]c(C(F)(F)F)cc(S)n1 + [H]; 4.951
C-H: CC(C)(C)c1cc(C(F)(F)F)[c]c(S)n1 + [H]; 5.004
S-H: CC(C)(C)c1cc(C(F)(F)F)cc([S])n1 + [H]; 3.761

CC(C)(C)c1cc(C2CC2)cc(F)n1:

C-C: [CH3] + C[C](C)c1cc(C2CC2)cc(F)n1; 3.351
C-C: C[C](C)C + Fc1cc(C2CC2)c[c]n1; 4.246
C-C: CC(C)(C)c1c[c]cc(F)n1 + [CH]1CC1; 4.938
C-F: CC(C)(C)c1cc(C2CC2)c[c]n1 + [F]; 5.477
C-H: [CH2]C(C)(C)c1cc(C2CC2)cc(F)n1 + [H]; 4.434
C-H: CC(C)(C)c1[c]c(C2CC2)cc(F)n1 + [H]; 4.885
C-H: CC(C)(C)c1cc([C]2CC2)cc(F)n1 + [H]; 4.294
C-H: CC(C)(C)c1cc(C2[CH]C2)cc(F)n1 + [H]; 4.737
C-H: CC(C)(C)c1cc(C2CC2)[c]c(F)n1 + [H]; 4.985

CC(C)(C)c1cc(N)nc(-c2ccccc2)c1:

C-C: [CH3] + C[C](C)c1cc(N)nc(-c2ccccc2)c1; 3.336
C-C: C[C](C)C + Nc1c[c]cc(-c2ccccc2)n1; 4.292
C-N: CC(C)(C)c1c[c]nc(-c2ccccc2)c1 + [NH2]; 4.535
C-C: CC(C)(C)c1c[c]nc(N)c1 + [c]1ccccc1; 4.976
C-H: [CH2]C(C)(C)c1cc(N)nc(-c2ccccc2)c1 + [H]; 4.433
C-H: CC(C)(C)c1[c]c(N)nc(-c2ccccc2)c1 + [H]; 4.868
N-H: CC(C)(C)c1cc([NH])nc(-c2ccccc2)c1 + [H]; 4.107
C-H: CC(C)(C)c1cc(N)nc(-c2[c]cccc2)c1 + [H]; 4.831
C-H: CC(C)(C)c1cc(N)nc(-c2c[c]ccc2)c1 + [H]; 4.876
C-H: CC(C)(C)c1cc(N)nc(-c2cc[c]cc2)c1 + [H]; 4.890
C-H: CC(C)(C)c1[c]c(-c2ccccc2)nc(N)c1 + [H]; 4.852

CC(C)(C)c1cc(O)nc(CN)c1:

C-C: [CH3] + C[C](C)c1cc(O)nc(CN)c1; 3.319
C-C: C[C](C)C + NCc1c[c]cc(O)n1; 4.309
C-O: CC(C)(C)c1c[c]nc(CN)c1 + [OH]; 4.978
C-C: CC(C)(C)c1c[c]nc(O)c1 + [CH2]N; 4.064
C-N: [CH2]c1cc(C(C)(C)C)cc(O)n1 + [NH2]; 3.233
C-H: [CH2]C(C)(C)c1cc(O)nc(CN)c1 + [H]; 4.449
C-H: CC(C)(C)c1[c]c(O)nc(CN)c1 + [H]; 4.948
O-H: CC(C)(C)c1cc([O])nc(CN)c1 + [H]; 4.136
C-H: CC(C)(C)c1cc(O)nc([CH]N)c1 + [H]; 3.349
N-H: CC(C)(C)c1cc(O)nc(C[NH])c1 + [H]; 4.343
C-H: CC(C)(C)c1[c]c(CN)nc(O)c1 + [H]; 4.912

CC(C)(C)c1cc(O)nc(S)c1:

C-C: [CH3] + C[C](C)c1cc(O)nc(S)c1; 3.325
C-C: C[C](C)C + Oc1c[c]cc(S)n1; 4.325
C-O: CC(C)(C)c1c[c]nc(S)c1 + [OH]; 4.995
C-S: CC(C)(C)c1c[c]nc(O)c1 + [SH]; 3.730
C-H: [CH2]C(C)(C)c1cc(O)nc(S)c1 + [H]; 4.443
C-H: CC(C)(C)c1[c]c(O)nc(S)c1 + [H]; 4.971
O-H: CC(C)(C)c1cc([O])nc(S)c1 + [H]; 4.096
S-H: CC(C)(C)c1cc(O)nc([S])c1 + [H]; 3.659
C-H: CC(C)(C)c1[c]c(S)nc(O)c1 + [H]; 4.944

CC(C)(C)c1cc(S(C)(=O)=O)cc(CN)n1:

C-C: [CH3] + C[C](C)c1cc(S(C)(=O)=O)cc(CN)n1; 3.308
C-C: C[C](C)C + CS(=O)(=O)c1c[c]nc(CN)c1; 4.199
C-S: CC(C)(C)c1c[c]cc(CN)n1 + C[S](=O)=O; 3.495
C-S: CC(C)(C)c1cc([S](=O)=O)cc(CN)n1 + [CH3]; 3.119
C-C: CC(C)(C)c1cc(S(C)(=O)=O)c[c]n1 + [CH2]N; 4.004
C-N: [CH2]c1cc(S(C)(=O)=O)cc(C(C)(C)C)n1 + [NH2]; 3.255
C-H: [CH2]C(C)(C)c1cc(S(C)(=O)=O)cc(CN)n1 + [H]; 4.443
C-H: CC(C)(C)c1[c]c(S(C)(=O)=O)cc(CN)n1 + [H]; 4.927
C-H: [CH2]S(=O)(=O)c1cc(CN)nc(C(C)(C)C)c1 + [H]; 4.530
C-H: CC(C)(C)c1cc(S(C)(=O)=O)[c]c(CN)n1 + [H]; 4.972
C-H: CC(C)(C)c1cc(S(C)(=O)=O)cc([CH]N)n1 + [H]; 3.274
N-H: CC(C)(C)c1cc(S(C)(=O)=O)cc(C[NH])n1 + [H]; 4.349